Vibrations of N#Cc1ccc(CC(=O)/N=C\[C@@H]2CO2)cc1, C12H10N2O2, computed (isolated molecules, harmonic)

Vibrational wavenumbers, cm⁻¹: 16, 42, 57, 82, 109, 141, 150, 159, 217, 258, 293, 322, 347, 409, 414, 462, 496, 548, 561, 572, 655, 691, 712, 753, 765, 775, 810, 848, 854, 871, 891, 922, 953, 959, 977, 990, 1042, 1062, 1109, 1127, 1174, 1178, 1185, 1200, 1219, 1221, 1234, 1275, 1318, 1324, 1350, 1414, 1422, 1444, 1462, 1520, 1549, 1612, 1661, 1738, 1756, 2280, 3055, 3120, 3121, 3126, 3155, 3187, 3195, 3209, 3211, 3230
Zero-point energy: 123.8 kcal/mol
Entropy at 298.15 K (vibrations below 60 cm^-1 counted as 60): 498.7 J/(mol K)
Rotational constants (GHz): 1.085, 0.330, 0.299